Conformers, calculated (gas phase, atoms numbered as in the SMILES, hydrogens last, ±0.1 kcal/mol):

C[C@@H]1[C@H](CO)[C@@H](C(N)=O)CS[C@@H]1NN

conformer	shape	ΔE (kcal/mol)
1	C2-C3-C4-O5 -80°; C3-C4-O5-H22 178°; C3-C6-C7-N8 116°; C6-C7-N8-H24 -174°; S11-C12-N13-N14 55°; C1 on C2 equatorial; C4 on C3 axial; C7 on C6 axial; N13 on C12 axial; hydrogen bond N13-H···O5 1.97 Å	0.00
2	C2-C3-C4-O5 -81°; C3-C4-O5-H22 38°; C3-C6-C7-N8 -93°; C6-C7-N8-H24 171°; S11-C12-N13-N14 142°	0.34
3	C2-C3-C4-O5 52°; C3-C4-O5-H22 170°; C3-C6-C7-N8 -128°; C6-C7-N8-H24 -174°; S11-C12-N13-N14 75°; C1 on C2 axial; C4 on C3 equatorial; C7 on C6 equatorial; N13 on C12 equatorial	2.14
4	C2-C3-C4-O5 -75°; C3-C4-O5-H22 169°; C3-C6-C7-N8 -132°; C6-C7-N8-H24 179°; S11-C12-N13-N14 48°; hydrogen bond N13-H···O5 2.05 Å	2.39
5	C2-C3-C4-O5 134°; C3-C4-O5-H22 52°; C3-C6-C7-N8 -151°; C6-C7-N8-H24 -177°; S11-C12-N13-N14 175°; C1 on C2 axial; C4 on C3 equatorial; C7 on C6 equatorial; N13 on C12 equatorial; hydrogen bond O5-H···O9 1.93 Å	2.88

SC1=CC1

conformer	shape	ΔE (kcal/mol)
1	H5-S1-C2-C3 180°	0.00
2	H5-S1-C2-C3 -1°	0.03

C#CC/C(O)=C/C(C)(C)C

conformer	shape	ΔE (kcal/mol)
1	C2-C3-C4-O5 46°; C3-C4-O5-H14 -24°; C4-C6-C7-C8 -179°	0.00
2	C2-C3-C4-O5 180°; C3-C4-O5-H14 180°; C4-C6-C7-C8 180°	0.63
3	C2-C3-C4-O5 49°; C3-C4-O5-H14 -25°; C4-C6-C7-C8 128°	1.16
4	C2-C3-C4-O5 68°; C3-C4-O5-H14 -177°; C4-C6-C7-C8 62°	1.75
5	C2-C3-C4-O5 -180°; C3-C4-O5-H14 1°; C4-C6-C7-C8 180°	1.81

C#CC/C(O)=C\C(C)(C)C

conformer	shape	ΔE (kcal/mol)
1	C2-C3-C4-O5 45°; C3-C4-O5-H14 -29°; C4-C6-C7-C8 -175°	0.00
2	C2-C3-C4-O5 74°; C3-C4-O5-H14 -175°; C4-C6-C7-C8 -69°	0.13
3	C2-C3-C4-O5 90°; C3-C4-O5-H14 -174°; C4-C6-C7-C8 111°	0.43
4	C2-C3-C4-O5 -47°; C3-C4-O5-H14 31°; C4-C6-C7-C8 -4°	0.63